Bonds broken and formed (calculated, gas phase, 298.15 K, bond dissociation enthalpies in kJ/mol, machine-learned potential, ±2 kJ/mol):

CC(C)(C)NC(N)=O + F -> NF + CC(C)(C)NC=O: ΔH 287.0 kJ/mol
  broken: N-C in CC(C)(C)NC(N)=O 398.4, F-H in F 570.3
  formed: N-F in NF 291.8, C-H in CC(C)(C)NC=O 389.9

CCCC=CCCc1ccccc1 + CCl -> CCc1ccccc1 + CCCC=CCCl: ΔH -0.3 kJ/mol
  broken: C-C in CCCC=CCCc1ccccc1 266.8, C-Cl in CCl 349.7
  formed: C-C in CCc1ccccc1 324.2, C-Cl in CCCC=CCCl 292.6

CC(=O)Nc1cccc(C(=O)OCC(C)C)c1 + OO -> CC(=O)NO + CC(C)COC(=O)c1cccc(O)c1: ΔH -91.2 kJ/mol
  broken: N-C in CC(=O)Nc1cccc(C(=O)OCC(C)C)c1 461.4, O-O in OO 209.5
  formed: N-O in CC(=O)NO 294.1, C-O in CC(C)COC(=O)c1cccc(O)c1 468.0

O=Cc1ccccc1[N+](=O)[O-] + Cl -> O=Cc1ccccc1Cl + O=[NH+][O-]: ΔH 22.5 kJ/mol
  broken: C-N in O=Cc1ccccc1[N+](=O)[O-] 285.4, Cl-H in Cl 431.1
  formed: C-Cl in O=Cc1ccccc1Cl 399.5, N-H in O=[NH+][O-] 294.5